# Bond dissociation enthalpies (computed, gas phase, 298.15 K, machine-learned potential, ±1.7 kJ/mol)

## O=C=CCOC(F)(F)F

| bond | radicals formed | bond dissociation enthalpy (kJ/mol) |
| --- | --- | --- |
| C-O | [CH2]C=C=O + [O]C(F)(F)F | 364.0 |
| C-H | O=C=C[CH]OC(F)(F)F + [H] | 380.7 |
| C-C | [CH]=C=O + [CH2]OC(F)(F)F | 387.6 |
| C-H | O=C=[C]COC(F)(F)F + [H] | 431.9 |
| C-O | [O]CC=C=O + F[C](F)F | 438.6 |
| C-F | O=C=CCO[C](F)F + [F] | 533.8 |

## O=C=CCS

| bond | radicals formed | bond dissociation enthalpy (kJ/mol) |
| --- | --- | --- |
| C-S | [CH2]C=C=O + [SH] | 262.6 |
| C-C | [CH]=C=O + [CH2]S | 357.0 |
| C-H | O=C=C[CH]S + [H] | 364.1 |
| S-H | O=C=CC[S] + [H] | 366.7 |
| C-H | O=C=[C]CS + [H] | 426.6 |

## O=C=CC[SiH3]

| bond | radicals formed | bond dissociation enthalpy (kJ/mol) |
| --- | --- | --- |
| C-Si | [CH2]C=C=O + [SiH3] | 309.9 |
| C-H | O=C=C[CH][SiH3] + [H] | 357.8 |
| C-C | [CH]=C=O + [CH2][SiH3] | 371.7 |
| Si-H | O=C=CC[SiH2] + [H] | 385.6 |
| C-H | O=C=[C]C[SiH3] + [H] | 408.7 |

## C#CCC(=N)Br

| bond | radicals formed | bond dissociation enthalpy (kJ/mol) |
| --- | --- | --- |
| C-Br | C#CC[C]=N + [Br] | 300.6 |
| C-C | C#C[CH2] + N=[C]Br | 324.7 |
| C-H | C#C[CH]C(=N)Br + [H] | 347.5 |
| N-H | C#CCC(=[N])Br + [H] | 394.6 |
| C-C | [C]#C + [CH2]C(=N)Br | 480.5 |
| C-H | [C]#CCC(=N)Br + [H] | 560.1 |